# Bond lengths and angles of ON/C=C\c1ccc(N[C@H]2CCCN2)nc1 (calculated, gas phase, atoms numbered as in the SMILES, hydrogens last)

bond: length (Å)
O1-N2: 1.432
N2-C3: 1.402
C3=C4: 1.342
C4-C5: 1.463
C5:C6: 1.408
C6:C7: 1.372
C7:C8: 1.411
C8-N9: 1.372
N9-C10: 1.467
C10-C11: 1.526
C11-C12: 1.546
C12-C13: 1.538
C13-N14: 1.461
C8:N15: 1.332
N15:C16: 1.342
C16:C5: 1.390
N14-C10: 1.444
O1-H17: 0.960
N2-H18: 1.015
C3-H19: 1.080
C4-H20: 1.082
C6-H21: 1.082
C7-H22: 1.082
N9-H23: 1.005
C10-H24: 1.090
C11-H25: 1.087
C11-H26: 1.090
C12-H27: 1.088
C12-H28: 1.087
C13-H29: 1.095
C13-H30: 1.088
N14-H31: 1.011
C16-H32: 1.083

angle: value (degrees)
O1-N2-C3: 109.0
N2-C3-C4: 125.9
C3-C4-C5: 126.9
C4-C5-C6: 120.3
C4-C5-C16: 123.7
C6-C5-C16: 116.0
C5-C6-C7: 120.3
C6-C7-C8: 118.7
C7-C8-N9: 120.3
C7-C8-N15: 122.1
N9-C8-N15: 117.6
C8-N9-C10: 121.3
N9-C10-C11: 108.6
N9-C10-N14: 113.7